Conformers of CO[C@](O)(CS)Oc1ccccc1 (calculated, isolated molecules, atoms numbered as in the SMILES, hydrogens last, machine-learned potential, ±0.4 kJ/mol)

conformer: shape, ΔE (kJ/mol)
1: C1-O2-C3-O4 -57°; O2-C3-O4-H17 -174°; O2-C3-C5-S6 176°; C3-C5-S6-H20 72°; O2-C3-O7-C8 70°, 0.00
2: C1-O2-C3-O4 -58°; O2-C3-O4-H17 -78°; O2-C3-C5-S6 70°; C3-C5-S6-H20 -62°; O2-C3-O7-C8 174°, 3.70
3: C1-O2-C3-O4 -172°; O2-C3-O4-H17 -73°; O2-C3-C5-S6 63°; C3-C5-S6-H20 -61°; O2-C3-O7-C8 -58°, 9.07
4: C1-O2-C3-O4 -58°; O2-C3-O4-H17 -143°; O2-C3-C5-S6 155°; C3-C5-S6-H20 73°; O2-C3-O7-C8 179°, 10.61
5: C1-O2-C3-O4 179°; O2-C3-O4-H17 38°; O2-C3-C5-S6 48°; C3-C5-S6-H20 55°; O2-C3-O7-C8 -73°, 11.23